Computed conformers (isolated molecules, atoms numbered as in the SMILES, hydrogens last, from a machine-learned potential, ±0.004 eV)

O=[N+]([O-])[C@H]1c2cn[nH]c2CC[C@H]1SC[C@@H]1C[C@@H](C(F)(F)F)CS1:

conformer: shape, ΔE (eV)
1: O1-N2-C4-C5 129°; C11-C12-S13-C14 179°; C12-S13-C14-C15 76°; S13-C14-C15-C16 45°; C16-C17-C18-F19 -61°, 0.000
2: O1-N2-C4-C5 -53°; C11-C12-S13-C14 178°; C12-S13-C14-C15 78°; S13-C14-C15-C16 46°; C16-C17-C18-F19 -61°, 0.000
3: O1-N2-C4-C5 -60°; C11-C12-S13-C14 -160°; C12-S13-C14-C15 -91°; S13-C14-C15-C16 -63°; C16-C17-C18-F19 58°, 0.008
4: O1-N2-C4-C5 128°; C11-C12-S13-C14 -174°; C12-S13-C14-C15 -179°; S13-C14-C15-C16 -69°; C16-C17-C18-F19 -62°, 0.029
5: O1-N2-C4-C5 -53°; C11-C12-S13-C14 -178°; C12-S13-C14-C15 60°; S13-C14-C15-C16 175°; C16-C17-C18-F19 58°, 0.030

O=[N+]([O-])[C@H]1c2cn[nH]c2CC[C@@H]1SC[C@H]1C[C@H](C(F)(F)F)CS1:

1: O1-N2-C4-C5 -85°; C11-C12-S13-C14 134°; C12-S13-C14-C15 -89°; S13-C14-C15-C16 64°; C16-C17-C18-F19 -178°, 0.000
2: O1-N2-C4-C5 -76°; C11-C12-S13-C14 162°; C12-S13-C14-C15 -63°; S13-C14-C15-C16 -177°; C16-C17-C18-F19 62°, 0.034
3: O1-N2-C4-C5 66°; C11-C12-S13-C14 80°; C12-S13-C14-C15 78°; S13-C14-C15-C16 69°; C16-C17-C18-F19 62°, 0.035
4: O1-N2-C4-C5 71°; C11-C12-S13-C14 179°; C12-S13-C14-C15 -68°; S13-C14-C15-C16 -46°; C16-C17-C18-F19 61°, 0.049
5: O1-N2-C4-C5 -86°; C11-C12-S13-C14 -56°; C12-S13-C14-C15 98°; S13-C14-C15-C16 68°; C16-C17-C18-F19 -58°, 0.087

N/C=C/[C@H](O)c1ccco1:

1: H11-N1-C2-C3 19°; C2-C3-C4-O5 -114°; C3-C4-O5-H16 40°; C3-C4-C6-C7 109°, 0.000
2: H11-N1-C2-C3 -19°; C2-C3-C4-O5 -120°; C3-C4-O5-H16 -164°; C3-C4-C6-C7 -11°, 0.001
3: H11-N1-C2-C3 -151°; C2-C3-C4-O5 125°; C3-C4-O5-H16 -59°; C3-C4-C6-C7 -109°, 0.013
4: H11-N1-C2-C3 -150°; C2-C3-C4-O5 3°; C3-C4-O5-H16 -175°; C3-C4-C6-C7 13°, 0.026

19
N/C=C/[C@H](O)c1ccco1 conformer 1, 0.000 eV
N 2.70 -2.40 -0.11
C 1.48 -1.91 0.32
C 0.66 -1.11 -0.38
C -0.69 -0.72 0.13
O -1.74 -1.26 -0.68
C -0.89 0.76 0.12
C -1.67 1.58 -0.62
C -1.40 2.91 -0.15
C -0.49 2.78 0.84
O -0.17 1.47 1.03
H 3.12 -1.89 -0.88
H 3.37 -2.58 0.62
H 1.17 -2.27 1.29
H 0.95 -0.73 -1.36
H -0.79 -1.08 1.16
H -1.47 -2.15 -0.92
H -2.34 1.27 -1.40
H -1.83 3.83 -0.50
H 0.01 3.48 1.49

19
N/C=C/[C@H](O)c1ccco1 conformer 2, 0.001 eV
N -0.21 1.39 3.31
C -0.15 0.33 2.42
C 0.55 0.30 1.29
C 0.47 -0.85 0.34
O 1.78 -1.41 0.20
C -0.04 -0.41 -1.00
C -0.61 0.72 -1.47
C -0.89 0.48 -2.86
C -0.47 -0.78 -3.12
O 0.05 -1.35 -1.99
H 0.54 2.05 3.22
H -0.36 1.13 4.27
H -0.80 -0.51 2.68
H 1.21 1.11 1.01
H -0.21 -1.60 0.74
H 1.77 -1.97 -0.58
H -0.80 1.61 -0.90
H -1.34 1.16 -3.56
H -0.47 -1.39 -4.00

19
N/C=C/[C@H](O)c1ccco1 conformer 3, 0.013 eV
N -1.58 2.79 0.14
C -1.03 1.51 0.06
C -1.58 0.40 0.55
C -0.93 -0.95 0.55
O -0.88 -1.50 1.87
C 0.42 -0.97 -0.09
C 0.91 -1.47 -1.25
C 2.30 -1.15 -1.29
C 2.56 -0.48 -0.14
O 1.43 -0.35 0.61
H -1.32 3.41 -0.61
H -2.56 2.82 0.34
H -0.05 1.48 -0.41
H -2.56 0.44 1.03
H -1.54 -1.66 -0.01
H -0.38 -0.88 2.40
H 0.34 -2.01 -1.99
H 3.01 -1.39 -2.05
H 3.45 -0.05 0.29

19
N/C=C/[C@H](O)c1ccco1 conformer 4, 0.026 eV
N 0.82 -2.50 2.51
C 0.99 -1.78 1.33
C -0.00 -1.39 0.52
C 0.24 -0.71 -0.79
O 1.65 -0.64 -1.03
C -0.37 0.65 -0.83
C -0.90 1.47 0.10
C -1.28 2.67 -0.59
C -0.94 2.48 -1.88
O -0.39 1.25 -2.06
H 1.52 -2.31 3.21
H -0.11 -2.48 2.90
H 2.01 -1.59 1.05
H -1.04 -1.58 0.77
H -0.22 -1.30 -1.60
H 1.78 -0.13 -1.84
H -1.01 1.25 1.15
H -1.73 3.55 -0.17
H -1.02 3.09 -2.77